Calculated positions (Å), relaxed positions (Å), forces (eV/Å, ±0.009) and work on the way back, half of force times distance (eV), distorted molecules. Atoms in the order of the SMILES, hydrogens last

CC(=O)N[C@H]1CC[C@@H](OC(F)(F)F)CC1:

Positions:
C1 0.311 -3.768 -2.574
C2 0.235 -2.952 -1.238
O3 -0.078 -3.505 -0.251
N4 0.526 -1.704 -1.202
C5 0.428 -0.792 -0.035
C6 1.377 0.372 -0.175
C7 1.336 1.175 1.096
C8 -0.056 1.677 1.374
O9 -0.561 2.514 0.326
C10 -1.099 3.645 0.740
F11 -2.217 3.496 1.440
F12 -0.325 4.427 1.358
F13 -1.593 4.330 -0.298
C14 -1.025 0.533 1.494
C15 -0.959 -0.397 0.219
H16 0.582 -3.050 -3.359
H17 0.976 -4.519 -2.452
H18 -0.712 -4.090 -2.827
H19 0.692 -1.171 -2.036
H20 0.822 -1.434 0.815
H21 2.394 0.028 -0.399
H22 1.081 0.866 -1.015
H23 1.634 0.586 1.950
H24 1.993 2.061 0.982
H25 -0.121 2.222 2.339
H26 -0.728 -0.189 2.348
H27 -2.055 0.827 1.776
H28 -1.594 -1.250 0.357
H29 -1.361 0.198 -0.598

Relaxed positions:
C1 0.261 -3.688 -2.567
C2 0.195 -2.984 -1.234
O3 -0.117 -3.567 -0.210
N4 0.514 -1.663 -1.247
C5 0.445 -0.851 -0.048
C6 1.377 0.345 -0.179
C7 1.335 1.202 1.083
C8 -0.078 1.639 1.418
O9 -0.509 2.519 0.338
C10 -1.090 3.654 0.717
F11 -2.178 3.456 1.476
F12 -0.274 4.442 1.433
F13 -1.458 4.322 -0.365
C14 -1.034 0.462 1.504
C15 -0.982 -0.395 0.243
H16 0.582 -3.040 -3.380
H17 0.949 -4.525 -2.481
H18 -0.724 -4.090 -2.795
H19 0.692 -1.214 -2.127
H20 0.779 -1.487 0.775
H21 2.396 0.003 -0.363
H22 1.070 0.950 -1.037
H23 1.714 0.625 1.930
H24 1.969 2.080 0.973
H25 -0.084 2.211 2.346
H26 -0.742 -0.138 2.369
H27 -2.044 0.824 1.687
H28 -1.620 -1.270 0.355
H29 -1.349 0.182 -0.610

Forces:
C1 -2.522 4.485 -0.057
C2 -0.089 -2.669 -3.103
O3 -1.369 -2.752 4.039
N4 1.299 5.686 -1.024
C5 1.963 -3.145 0.755
C6 0.935 -2.109 1.365
C7 0.253 1.877 -0.794
C8 -1.112 -0.312 1.748
O9 0.709 -0.064 -0.554
C10 -3.137 0.096 -2.434
F11 -0.423 -1.042 1.857
F12 2.364 1.592 2.012
F13 0.851 -0.011 -1.412
C14 -0.210 -3.010 0.859
C15 -1.503 2.017 1.166
H16 0.313 -0.552 -0.109
H17 1.901 -2.378 0.199
H18 0.535 -0.221 0.364
H19 0.068 -0.413 -0.432
H20 -0.686 0.683 -0.643
H21 -0.165 -0.130 0.300
H22 -0.845 2.138 -2.157
H23 0.276 -0.155 0.190
H24 -0.134 -0.538 0.316
H25 0.429 -0.031 -0.590
H26 -0.092 1.361 -0.967
H27 0.595 0.129 -0.577
H28 -0.245 -0.454 0.077
H29 0.041 -0.079 -0.396

Work:
C1 0.242
C2 0.038
O3 0.195
N4 0.132
C5 0.105
C6 0.026
C7 0.030
C8 0.057
O9 0.015
C10 0.014
F11 0.046
F12 0.148
F13 0.105
C14 0.112
C15 0.033
H16 -0.002
H17 -0.021
H18 0.003
H19 0.029
H20 0.010
H21 0.007
H22 0.118
H23 0.006
H24 -0.005
H25 0.006
H26 0.025
H27 0.029
H28 0.008
H29 0.003

Sum of the work: 1.512 eV. Energy above the relaxed shape: 1.467 eV

CS/C=C/N(C)Cc1ccncc1:

Positions:
C1 0.614 -4.387 -0.229
S2 1.735 -3.454 0.992
C3 1.702 -1.834 0.329
C4 1.187 -0.824 1.081
N5 1.366 0.538 0.775
C6 1.895 0.909 -0.544
C7 0.344 1.409 1.282
C8 -0.921 1.553 0.372
C9 -1.573 0.488 -0.310
C10 -2.527 0.708 -1.052
N11 -3.112 1.839 -1.224
C12 -2.580 2.898 -0.592
C13 -1.439 2.821 0.129
H14 0.616 -5.377 0.040
H15 1.147 -4.196 -1.221
H16 -0.334 -3.885 -0.193
H17 2.267 -1.616 -0.660
H18 0.723 -1.011 1.944
H19 2.912 0.465 -0.605
H20 1.318 0.646 -1.425
H21 2.109 1.967 -0.486
H22 0.023 0.957 2.249
H23 0.717 2.448 1.397
H24 -1.103 -0.521 -0.144
H25 -3.063 -0.177 -1.435
H26 -3.050 3.885 -0.839
H27 -0.999 3.714 0.620

Relaxed positions:
C1 0.680 -4.300 -0.236
S2 1.734 -3.464 0.968
C3 1.744 -1.841 0.310
C4 1.230 -0.822 1.026
N5 1.334 0.518 0.736
C6 1.934 0.902 -0.521
C7 0.321 1.410 1.261
C8 -0.892 1.572 0.373
C9 -1.488 0.481 -0.256
C10 -2.609 0.692 -1.048
N11 -3.166 1.890 -1.254
C12 -2.585 2.929 -0.652
C13 -1.460 2.823 0.157
H14 0.660 -5.355 0.034
H15 1.094 -4.200 -1.238
H16 -0.330 -3.899 -0.210
H17 2.253 -1.682 -0.631
H18 0.715 -1.040 1.954
H19 2.924 0.457 -0.602
H20 1.338 0.585 -1.384
H21 2.034 1.985 -0.548
H22 0.012 1.026 2.234
H23 0.770 2.391 1.428
H24 -1.086 -0.515 -0.141
H25 -3.087 -0.143 -1.545
H26 -3.040 3.895 -0.828
H27 -1.032 3.708 0.609

Forces:
C1 2.343 3.770 -1.189
S2 -0.627 -0.680 -0.449
C3 0.610 0.605 -1.187
C4 2.705 1.070 -4.427
N5 -0.382 -0.731 -0.629
C6 1.669 -0.396 1.321
C7 -1.543 0.092 -0.178
C8 0.649 0.067 -0.073
C9 10.387 -2.345 7.406
C10 -7.751 -2.231 -5.153
N11 -1.542 3.606 -0.302
C12 -1.895 1.042 -2.486
C13 1.657 0.165 2.098
H14 -0.114 -2.238 0.572
H15 -1.061 -0.577 1.160
H16 -0.474 -0.143 -0.101
H17 -1.113 -0.463 1.809
H18 -1.789 -0.708 3.274
H19 -0.688 -0.018 -0.249
H20 -0.346 -0.084 0.079
H21 -0.360 0.396 -0.289
H22 0.196 0.745 -0.445
H23 0.013 -0.711 0.276
H24 -0.832 0.948 -0.354
H25 0.258 0.527 -0.494
H26 0.365 -1.049 0.491
H27 -0.334 -0.663 -0.482

Work:
C1 0.245
S2 0.009
C3 0.022
C4 0.181
N5 0.026
C6 0.049
C7 0.020
C8 0.010
C9 0.650
C10 0.325
N11 0.138
C12 0.095
C13 0.012
H14 -0.029
H15 0.019
H16 0.001
H17 0.049
H18 0.034
H19 -0.004
H20 0.001
H21 0.026
H22 0.028
H23 0.025
H24 -0.005
H25 0.033
H26 -0.001
H27 0.010

Sum of the work: 1.970 eV. Energy above the relaxed shape: 1.835 eV

CC[C@@H]1C[C@@H]1/C=C\C1CCC1:

Positions:
C1 3.319 0.856 -0.530
C2 3.057 -0.522 -1.064
C3 2.264 -1.344 -0.066
C4 1.466 -2.555 -0.542
C5 0.766 -1.296 -0.092
C6 -0.018 -0.393 -0.954
C7 -1.055 0.398 -0.732
C8 -1.737 0.430 0.647
C9 -3.349 0.132 0.510
C10 -3.447 1.301 1.532
C11 -2.188 1.913 1.047
H12 2.309 1.405 -0.479
H13 3.838 1.470 -1.254
H14 3.801 0.887 0.376
H15 4.086 -1.031 -1.126
H16 2.548 -0.516 -2.025
H17 2.719 -1.404 0.841
H18 1.412 -2.699 -1.630
H19 1.395 -3.365 0.066
H20 0.400 -1.342 0.995
H21 0.475 -0.335 -1.982
H22 -1.540 0.918 -1.553
H23 -1.313 -0.108 1.335
H24 -3.760 0.414 -0.435
H25 -3.637 -0.815 0.943
H26 -3.432 0.927 2.641
H27 -4.358 1.880 1.419
H28 -1.429 2.383 1.767
H29 -2.359 2.559 0.250

Relaxed positions:
C1 3.270 0.891 -0.563
C2 3.070 -0.534 -1.063
C3 2.260 -1.359 -0.096
C4 1.428 -2.510 -0.563
C5 0.746 -1.259 -0.047
C6 0.013 -0.399 -0.993
C7 -1.075 0.335 -0.728
C8 -1.792 0.458 0.568
C9 -3.311 0.142 0.601
C10 -3.490 1.307 1.595
C11 -2.149 1.875 1.085
H12 2.309 1.390 -0.438
H13 3.872 1.477 -1.256
H14 3.774 0.893 0.404
H15 4.038 -1.017 -1.214
H16 2.581 -0.519 -2.038
H17 2.724 -1.479 0.876
H18 1.376 -2.678 -1.631
H19 1.375 -3.402 0.040
H20 0.319 -1.343 0.941
H21 0.396 -0.377 -2.008
H22 -1.505 0.906 -1.546
H23 -1.291 -0.099 1.360
H24 -3.765 0.372 -0.364
H25 -3.613 -0.858 0.907
H26 -3.406 0.964 2.625
H27 -4.377 1.929 1.500
H28 -1.472 2.338 1.800
H29 -2.303 2.556 0.247

Forces:
C1 -3.291 1.667 -2.600
C2 1.732 -1.532 0.794
C3 -0.974 -0.025 -3.546
C4 0.172 2.940 -2.054
C5 -1.236 0.476 3.448
C6 2.450 -0.398 -2.800
C7 -0.719 -0.830 2.129
C8 -4.042 4.433 -7.567
C9 2.341 0.553 2.749
C10 -2.398 -0.692 2.057
C11 3.208 -1.721 2.913
H12 1.297 -0.753 0.456
H13 0.555 -0.026 -0.112
H14 1.025 -0.035 2.110
H15 -1.432 0.488 -0.506
H16 0.350 0.035 -0.079
H17 0.971 -0.255 2.519
H18 0.246 -0.168 0.595
H19 -0.188 -2.221 1.403
H20 0.193 -0.126 -1.738
H21 -1.012 -0.106 1.079
H22 0.230 0.161 0.258
H23 2.347 -2.730 3.941
H24 -0.103 -0.208 -0.591
H25 -0.359 -0.322 -0.576
H26 0.212 0.576 -2.065
H27 -0.153 0.329 0.243
H28 -1.405 -0.330 -0.807
H29 -0.019 0.822 -1.655

Work:
C1 0.153
C2 0.021
C3 0.055
C4 0.084
C5 0.099
C6 0.094
C7 0.038
C8 0.472
C9 0.172
C10 0.114
C11 0.151
H12 0.015
H13 0.009
H14 0.016
H15 0.060
H16 0.006
H17 0.056
H18 -0.006
H19 0.025
H20 0.039
H21 0.028
H22 0.004
H23 0.063
H24 -0.016
H25 0.013
H26 0.030
H27 0.019
H28 0.024
H29 0.001

Sum of the work: 1.838 eV. Energy above the relaxed shape: 1.811 eV

NCC(=O)CC(=O)C(F)(F)F:

Positions:
N1 1.147 0.675 0.830
C2 1.539 0.736 -0.554
C3 0.300 0.696 -1.529
O4 0.492 1.141 -2.589
C5 -0.817 0.102 -0.966
C6 -0.631 -0.986 -0.047
O7 0.095 -1.981 -0.329
C8 -1.410 -1.046 1.324
F9 -2.536 -1.775 1.165
F10 -0.703 -1.706 2.263
F11 -1.665 0.163 1.749
H12 1.789 0.264 1.443
H13 0.967 1.547 1.258
H14 2.208 1.541 -0.829
H15 2.120 -0.180 -0.772
H16 -1.446 -0.259 -1.863
H17 -1.421 0.911 -0.470

Relaxed positions:
N1 1.125 0.643 0.829
C2 1.591 0.700 -0.547
C3 0.415 0.720 -1.508
O4 0.502 1.180 -2.618
C5 -0.892 0.137 -0.980
C6 -0.636 -1.008 -0.037
O7 0.038 -1.961 -0.331
C8 -1.394 -1.033 1.308
F9 -2.533 -1.716 1.133
F10 -0.690 -1.638 2.251
F11 -1.727 0.182 1.746
H12 1.793 0.190 1.434
H13 0.941 1.563 1.203
H14 2.237 1.545 -0.788
H15 2.143 -0.214 -0.769
H16 -1.464 -0.222 -1.834
H17 -1.452 0.933 -0.493

Forces:
N1 -1.027 -0.067 -0.368
C2 0.189 -0.873 -0.212
C3 5.998 0.641 3.047
O4 -0.677 1.200 -3.801
C5 -6.367 0.095 -0.992
C6 2.686 -4.833 1.057
O7 -2.227 2.861 0.788
C8 1.103 -1.621 -0.682
F9 0.159 0.892 -0.040
F10 -0.210 0.701 -0.629
F11 -0.757 0.449 0.494
H12 1.150 -1.107 0.523
H13 -0.458 1.195 -0.005
H14 -0.163 0.460 -0.117
H15 -0.432 0.252 -0.004
H16 0.580 0.354 1.427
H17 0.451 -0.598 -0.485

Work:
N1 0.013
C2 0.020
C3 0.385
O4 0.075
C5 0.247
C6 0.052
O7 0.091
C8 0.004
F9 0.027
F10 0.026
F11 0.027
H12 0.041
H13 0.016
H14 -0.004
H15 -0.009
H16 0.022
H17 -0.008

Sum of the work: 1.024 eV. Energy above the relaxed shape: 1.006 eV